Deprotonation enthalpies (calculated, gas phase, 298.15 K, ±2 kJ/mol)

**N#CCC1NC(=O)C1[SiH3]**

ion formed,atom,deprotonation enthalpy (kJ/mol)
N#CCC1[N-]C(=O)C1[SiH3],N,1433.0
N#CCC1NC(=O)[C-]1[SiH3],C,1457.2
N#C[CH-]C1NC(=O)C1[SiH3],C,1484.6

**COC(=O)CCC(C)C(N)=O**

ion formed,atom,deprotonation enthalpy (kJ/mol)
COC(=O)CCC(C)C([NH-])=O,N,1499.6
COC(=O)[CH-]CC(C)C(N)=O,C,1503.6
COC(=O)CC[C-](C)C(N)=O,C,1560.9

**COC(=O)C1CCN(S(C)(=O)=O)C1**

ion formed,atom,deprotonation enthalpy (kJ/mol)
COC(=O)[C-]1CCN(S(C)(=O)=O)C1,C,1484.5

**CC(C)CC(=O)NCS**

ion formed,atom,deprotonation enthalpy (kJ/mol)
CC(C)CC(=O)NC[S-],S,1436.7
CC(C)CC(=O)[N-]CS,N,1463.4
CC(C)[CH-]C(=O)NCS,C,1535.4

**COC1CCC=C1O**

ion formed,atom,deprotonation enthalpy (kJ/mol)
COC1CCC=C1[O-],O,1479.3

**CCc1cc(=O)[nH]c(=O)[nH]1**

ion formed,atom,deprotonation enthalpy (kJ/mol)
CCc1cc(=O)[nH]c(=O)[n-]1,N,1402.5
CCc1cc(=O)[n-]c(=O)[nH]1,N,1455.8

**NCCC#CCCN**

ion formed,atom,deprotonation enthalpy (kJ/mol)
[NH-]CCC#CCCN,N,1635.9

**CC(=O)NN1CCN(O)CC1**

ion formed,atom,deprotonation enthalpy (kJ/mol)
CC(=O)[N-]N1CCN(O)CC1,N,1472.5
CC(=O)NN1CCN([O-])CC1,O,1530.4
[CH2-]C(=O)NN1CCN(O)CC1,C,1553.1

**O=P(O)(O)OC=CB(O)O**

ion formed,atom,deprotonation enthalpy (kJ/mol)
O=P([O-])(O)OC=CB(O)O,O,1317.3
O=P(O)(O)OC=CB([O-])O,O,1464.2